Dissociation curves of O=C(Br)CO and chlorobenzene, Clc1ccccc1, H···Cl (computed, isolated molecules, molecules kept rigid in the shapes that they have in contact, zero with the same shapes far apart, machine-learned potential, ±0.4 kJ/mol):

distance (Å): energy (kJ/mol)
- 2.13: -13.5
- 2.33: -25.9
- 2.53: -28.6
- 2.73: -27.1
- 2.93: -23.8
- 3.23: -18.6
- 3.53: -14.1
- 4.03: -8.7
- 4.53: -5.5
- 5.53: -2.4
- 6.53: -1.1
- 8.53: -0.3